**Geometry and vibrations, calculated (isolated molecules, Å, at the energy minimum)**

**C=C[C@H]1COC(=O)[C@H]1CO, C7H10O3**

Frequencies (harmonic, cm-1): 68, 84, 140, 173, 185, 240, 307, 361, 393, 420, 509, 551, 634, 694, 752, 777, 810, 861, 946, 949, 1007, 1009, 1027, 1052, 1078, 1094, 1133, 1180, 1203, 1230, 1244, 1263, 1284, 1322, 1344, 1356, 1393, 1408, 1451, 1470, 1515, 1527, 1696, 1827, 3024, 3043, 3062, 3090, 3102, 3138, 3142, 3147, 3240, 3766
Zero-point energy: 435.0 kJ/mol
Entropy at 298.15 K (vibrations below 60 cm^-1 counted as 60): 401.4 J/(mol K)
Rotational constants (GHz): 1.744, 1.220, 0.825

20
C=C[C@H]1COC(=O)[C@H]1CO C7H10O3
C 2.6719 -0.4480 0.1145
C 1.5360 0.1009 -0.3100
C 0.4395 0.5594 0.6023
C 0.0250 2.0030 0.2947
O -0.9588 1.9099 -0.7533
C -1.5135 0.6801 -0.7469
O -2.3589 0.3492 -1.5332
C -0.8925 -0.1599 0.3496
C -0.8527 -1.6325 -0.0298
O -2.1536 -2.1641 -0.1378
H 2.8593 -0.6030 1.1692
H 3.4397 -0.7597 -0.5781
H 1.3740 0.2423 -1.3746
H 0.7604 0.4590 1.6382
H 0.8378 2.6190 -0.0781
H -0.4348 2.4821 1.1592
H -1.5359 -0.0503 1.2280
H -0.2938 -1.7585 -0.9614
H -0.3373 -2.1993 0.7440
H -2.6119 -1.6297 -0.7965

**C=C[C@H]1COC(=O)[C@@H]1CO, C7H10O3**

Frequencies (harmonic, cm-1): 68, 72, 134, 173, 202, 232, 271, 362, 404, 423, 518, 555, 608, 674, 692, 720, 818, 922, 949, 976, 1016, 1018, 1064, 1066, 1099, 1110, 1132, 1173, 1198, 1227, 1233, 1266, 1320, 1325, 1353, 1354, 1391, 1408, 1455, 1471, 1519, 1528, 1697, 1826, 2998, 3032, 3044, 3057, 3100, 3138, 3145, 3150, 3243, 3762
Zero-point energy: 434.8 kJ/mol
Entropy at 298.15 K (vibrations below 60 cm^-1 counted as 60): 404.2 J/(mol K)
Rotational constants (GHz): 1.870, 1.099, 0.729

20
C=C[C@H]1COC(=O)[C@@H]1CO C7H10O3
C -1.8436 2.1711 -0.3539
C -1.2700 1.0565 -0.8036
C -0.7245 -0.0213 0.0711
C -1.3466 -1.3942 -0.1904
O -0.3678 -2.3564 0.2407
C 0.8537 -1.7840 0.2675
O 1.8395 -2.3822 0.6031
C 0.7560 -0.3305 -0.1476
C 1.7396 0.5358 0.6225
O 3.0749 0.2063 0.3229
H -2.2154 2.9244 -1.0321
H -1.9526 2.3569 0.7065
H -1.1717 0.8972 -1.8733
H -0.8789 0.2431 1.1209
H -2.2571 -1.5765 0.3715
H -1.5387 -1.5458 -1.2539
H 1.0002 -0.2814 -1.2139
H 1.5355 0.4381 1.6951
H 1.5973 1.5800 0.3483
H 3.1703 -0.7371 0.4988

**CC[C@@H]1C=C[C@H](N(C)C)C=C1, C10H17N**

Frequencies (harmonic, cm-1): 59, 77, 113, 144, 199, 222, 252, 256, 269, 306, 356, 362, 398, 455, 501, 559, 582, 639, 728, 739, 791, 854, 888, 919, 929, 971, 985, 1000, 1005, 1059, 1070, 1075, 1088, 1108, 1121, 1152, 1186, 1190, 1209, 1220, 1284, 1288, 1303, 1350, 1369, 1377, 1388, 1417, 1418, 1440, 1447, 1468, 1488, 1494, 1500, 1502, 1506, 1515, 1524, 1683, 1729, 2952, 2958, 2985, 2998, 3030, 3039, 3068, 3069, 3078, 3115, 3117, 3118, 3130, 3137, 3143, 3167, 3174
Zero-point energy: 662.8 kJ/mol
Entropy at 298.15 K (vibrations below 60 cm^-1 counted as 60): 437.9 J/(mol K)
Rotational constants (GHz): 1.985, 0.738, 0.697

28
CC[C@@H]1C=C[C@H](N(C)C)C=C1 C10H17N
C 0.9840 -0.9327 2.3744
C -0.4343 -1.4812 2.4281
C -1.2499 -1.2061 1.1522
C -0.6314 -1.8593 -0.0465
C -0.3410 -1.2231 -1.1811
C -0.6056 0.2336 -1.4192
N 0.6102 0.8750 -1.9466
C 1.6745 0.9616 -0.9616
C 0.3418 2.1787 -2.5227
C -1.1793 0.9023 -0.1979
C -1.4573 0.2625 0.9384
H 1.5135 -1.1350 3.3043
H 0.9810 0.1451 2.2126
H 1.5472 -1.3870 1.5596
H -0.4073 -2.5605 2.5947
H -0.9667 -1.0475 3.2777
H -2.2345 -1.6622 1.3150
H -0.4107 -2.9179 0.0403
H 0.1171 -1.7547 -2.0061
H -1.3366 0.3145 -2.2319
H 1.4427 1.6529 -0.1386
H 2.5824 1.3075 -1.4537
H 1.8638 -0.0215 -0.5358
H 0.0459 2.9343 -1.7802
H 1.2414 2.5399 -3.0195
H -0.4497 2.0963 -3.2665
H -1.3731 1.9662 -0.2647
H -1.8682 0.8182 1.7750

**CC[C@@H]1C=C[C@@H](N(C)C)C=C1, C10H17N**

Frequencies (harmonic, cm-1): 30, 81, 102, 129, 159, 230, 248, 254, 280, 315, 354, 372, 408, 471, 501, 511, 577, 680, 718, 746, 795, 850, 886, 916, 927, 974, 977, 1004, 1005, 1057, 1070, 1075, 1088, 1105, 1121, 1154, 1184, 1190, 1210, 1218, 1281, 1289, 1302, 1351, 1368, 1377, 1391, 1418, 1419, 1440, 1446, 1468, 1489, 1494, 1502, 1503, 1509, 1514, 1523, 1684, 1729, 2951, 2962, 2986, 2999, 3029, 3041, 3068, 3069, 3077, 3116, 3117, 3118, 3126, 3137, 3143, 3167, 3175
Zero-point energy: 662.5 kJ/mol
Entropy at 298.15 K (vibrations below 60 cm^-1 counted as 60): 440.4 J/(mol K)
Rotational constants (GHz): 2.472, 0.637, 0.618

28
CC[C@@H]1C=C[C@@H](N(C)C)C=C1 C10H17N
C 0.7821 -2.2316 -2.3605
C 1.9633 -1.8314 -1.4890
C 1.6222 -0.7484 -0.4480
C 0.5877 -1.2350 0.5197
C -0.5817 -0.6311 0.7339
C -0.9971 0.6519 0.0652
N -1.3535 1.7290 1.0052
C -0.2931 2.0203 1.9549
C -2.6014 1.4682 1.6968
C 0.0502 1.1496 -0.8852
C 1.2105 0.5327 -1.1068
H 1.0729 -2.9981 -3.0774
H -0.0330 -2.6263 -1.7548
H 0.3973 -1.3765 -2.9152
H 2.3467 -2.7077 -0.9607
H 2.7786 -1.4624 -2.1154
H 2.5473 -0.5588 0.1107
H 0.8187 -2.1527 1.0509
H -1.2791 -1.0662 1.4399
H -1.9132 0.4659 -0.5072
H -0.1304 1.2091 2.6785
H 0.6403 2.1942 1.4230
H -0.5510 2.9239 2.5055
H -2.5505 0.6143 2.3884
H -2.8758 2.3472 2.2786
H -3.3912 1.2788 0.9708
H -0.1811 2.0800 -1.3890
H 1.9140 0.9612 -1.8128

**NNc1ccc(OCn2cnnc2)cc1, C9H11N5O**

Frequencies (harmonic, cm-1): 28, 34, 54, 90, 121, 131, 196, 233, 318, 342, 366, 415, 421, 438, 498, 530, 573, 626, 646, 654, 685, 730, 756, 778, 821, 828, 848, 854, 857, 942, 950, 952, 968, 999, 1026, 1059, 1070, 1093, 1120, 1172, 1185, 1206, 1229, 1238, 1290, 1301, 1317, 1329, 1342, 1387, 1417, 1429, 1435, 1500, 1504, 1517, 1548, 1561, 1638, 1663, 1694, 3059, 3145, 3174, 3193, 3197, 3211, 3265, 3270, 3451, 3565, 3602
Zero-point energy: 544.8 kJ/mol
Entropy at 298.15 K (vibrations below 60 cm^-1 counted as 60): 475.4 J/(mol K)
Rotational constants (GHz): 1.177, 0.358, 0.301

26
NNc1ccc(OCn2cnnc2)cc1 C9H11N5O
N 0.3142 -3.7896 2.1981
N -0.5732 -3.3531 1.1971
C -0.6991 -1.9906 0.9207
C -1.8453 -1.5398 0.2525
C -1.9805 -0.2066 -0.0946
C -0.9741 0.6983 0.2287
O -1.1242 2.0380 -0.1060
C -0.6434 2.3477 -1.3904
N 0.7914 2.2460 -1.4821
C 1.5316 1.1849 -1.9170
N 2.8014 1.3744 -1.6925
N 2.9215 2.6055 -1.0642
C 1.7181 3.0928 -0.9468
C 0.1594 0.2703 0.8981
C 0.2998 -1.0718 1.2426
H 1.2423 -3.8460 1.8023
H 0.3402 -3.1272 2.9673
H -1.4552 -3.8291 1.2836
H -2.6307 -2.2431 0.0074
H -2.8703 0.1439 -0.5995
H -1.0702 1.6804 -2.1405
H -0.9428 3.3733 -1.5850
H 1.0967 0.3174 -2.3822
H 1.4619 4.0362 -0.4971
H 0.9342 0.9820 1.1484
H 1.1961 -1.3941 1.7510

**Cc1ccc([C@H]2CC[C@H](CN)C2=O)cc1, C13H17NO**

Frequencies (harmonic, cm-1): 22, 32, 32, 74, 102, 137, 158, 211, 237, 267, 290, 312, 316, 366, 407, 414, 488, 516, 540, 560, 586, 651, 700, 717, 756, 792, 826, 850, 859, 869, 890, 926, 955, 962, 969, 984, 1005, 1009, 1021, 1042, 1065, 1095, 1112, 1134, 1161, 1166, 1189, 1209, 1211, 1224, 1246, 1281, 1302, 1306, 1320, 1326, 1343, 1353, 1370, 1381, 1417, 1419, 1440, 1497, 1501, 1501, 1504, 1512, 1557, 1620, 1660, 1666, 1789, 2990, 3011, 3024, 3038, 3041, 3057, 3081, 3104, 3108, 3116, 3126, 3169, 3171, 3197, 3204, 3510, 3596
Zero-point energy: 725.4 kJ/mol
Entropy at 298.15 K (vibrations below 60 cm^-1 counted as 60): 501.2 J/(mol K)
Rotational constants (GHz): 1.652, 0.296, 0.265

32
Cc1ccc([C@H]2CC[C@H](CN)C2=O)cc1 C13H17NO
C 1.0328 5.0968 0.6004
C 0.8414 3.6384 0.2930
C 1.8262 2.7036 0.5966
C 1.6365 1.3488 0.3381
C 0.4533 0.8894 -0.2354
C 0.2222 -0.5680 -0.5315
C 1.3327 -1.5654 -0.2016
C 0.6109 -2.9156 -0.1802
C -0.6933 -2.6131 0.5539
C -1.8639 -3.5440 0.2785
N -2.2959 -3.4033 -1.1127
C -1.0086 -1.1779 0.1502
O -2.0804 -0.6410 0.2953
C -0.5324 1.8278 -0.5523
C -0.3394 3.1767 -0.2893
H 0.4847 5.7204 -0.1039
H 0.6706 5.3333 1.6018
H 2.0847 5.3735 0.5555
H 2.7584 3.0347 1.0368
H 2.4300 0.6550 0.5774
H -0.0118 -0.6747 -1.5995
H 2.1569 -1.5269 -0.9111
H 1.7349 -1.3569 0.7924
H 1.1923 -3.6965 0.3064
H 0.3782 -3.2392 -1.1958
H -0.5019 -2.5844 1.6330
H -2.6612 -3.3352 0.9969
H -1.5387 -4.5729 0.4354
H -2.8722 -4.1874 -1.3831
H -2.8712 -2.5755 -1.2015
H -1.4581 1.4947 -0.9992
H -1.1177 3.8847 -0.5448